Reaction enthalpies from bond strengths, calculated (gas phase, 298.15 K, bond dissociation enthalpies in kcal/mol, ±0.5 kcal/mol)

NCC1CC(=O)N(C(N)=O)C1 + water (O) → NC(=O)N1CC(O)CC1=O + methylamine (CN): ΔH 13.3 kcal/mol
  broken: C-C in NCC1CC(=O)N(C(N)=O)C1 81.1, O-H in water (O) 118.6
  formed: C-O in NC(=O)N1CC(O)CC1=O 93.7, C-H in methylamine (CN) 92.7

NCC1CC(=O)N(C=O)C1 + methane (C) → methylamine (CN) + CC1CC(=O)N(C=O)C1: ΔH 4.9 kcal/mol
  broken: N-C in NCC1CC(=O)N(C=O)C1 86.4, C-H in methane (C) 104.7
  formed: N-C in methylamine (CN) 84.2, C-H in CC1CC(=O)N(C=O)C1 102.0

NCC1CNC(=O)C1 + hydrogen ([H][H]) → CC1CNC(=O)C1 + ammonia (N): ΔH -18.4 kcal/mol
  broken: C-N in NCC1CNC(=O)C1 86.4, H-H in hydrogen ([H][H]) 104.1
  formed: C-H in CC1CNC(=O)C1 101.7, N-H in ammonia (N) 107.2

NCN1CC(C(=O)O)CC1=O + bromine (BrBr) → NCN1CC(Br)CC1=O + O=C(O)Br: ΔH -1.2 kcal/mol
  broken: C-C in NCN1CC(C(=O)O)CC1=O 89.6, Br-Br in bromine (BrBr) 46.0
  formed: C-Br in NCN1CC(Br)CC1=O 68.0, C-Br in O=C(O)Br 68.8